Tautomers (calculated, gas phase, 298.15 K, ±1.9 kJ/mol):

tautomer A                  tautomer B                  ΔH (A to B) (kJ/mol)  ΔG (A to B) (kJ/mol)  B at equilibrium (%)
CCNC(=O)NCC1CC1             CCNC(O)=NCC1CC1             72                    74                    <1
CCNC(=O)NCC1CC1             CCN=C(O)NCC1CC1             71                    71                    <1
COCC(CBr)OC(C)=O            C=C(O)OC(CBr)COC            113                   117                   <1
CC(=O)NCCOC(F)(F)F          CC(O)=NCCOC(F)(F)F          54                    56                    <1
CC(=O)NCCOC(F)(F)F          C=C(O)NCCOC(F)(F)F          112                   116                   <1
O=C(OCCl)C(O)C1CC1          OC(OCCl)=C(O)C1CC1          101                   99                    <1
O=C(OCCl)C(O)C1CC1          OC(=C1CC1)C(O)OCCl          129                   127                   <1
O=C(OCCl)C(O)C1CC1          O=C(C1CC1)C(O)OCCl          28                    28                    <1
CS(=O)(=O)C1CCN(Br)C(=O)C1  CS(=O)(=O)C1C=C(O)N(Br)CC1  74                    75                    <1
C#CC1NC1C=O                 C#CC1NC1=CO                 86                    84                    <1